**Tautomers, calculated (isolated molecules, 298.15 K, machine-learned potential, ±0.7 kcal/mol)**

tautomer A: tautomer B | ΔH (A to B) (kcal/mol) | ΔG (A to B) (kcal/mol) | B at equilibrium (%)
CC(=O)Oc1cc(N=C(C)O)cc(C(F)(F)F)n1: CC(=O)Nc1cc(OC(C)=O)nc(C(F)(F)F)c1 | -9.1 | -9.7 | >99
C=C(O)N=c1cc(OC(=C)O)[nH]c(C(F)(F)F)c1: CC(=O)Nc1cc(OC(C)=O)nc(C(F)(F)F)c1 | -64.3 | -65.4 | >99
C=C(O)Oc1cc(N=C(C)O)cc(C(F)(F)F)n1: CC(=O)Nc1cc(OC(C)=O)nc(C(F)(F)F)c1 | -30.5 | -31.9 | >99
C=C(O)N=c1cc(OC(C)=O)[nH]c(C(F)(F)F)c1: CC(=O)Nc1cc(OC(C)=O)nc(C(F)(F)F)c1 | -38.4 | -39.3 | >99
C=C(O)N=c1cc(S(C)(=O)=O)cc(S(C)(=O)=O)[nH]1: CC(=O)Nc1cc(S(C)(=O)=O)cc(S(C)(=O)=O)n1 | -33.5 | -34.4 | >99
CC(O)=Nc1cc(S(C)(=O)=O)cc(S(C)(=O)=O)n1: CC(=O)Nc1cc(S(C)(=O)=O)cc(S(C)(=O)=O)n1 | -6.4 | -7.2 | >99
C=C(O)Nc1cc(S(C)(=O)=O)cc(S(C)(=O)=O)n1: CC(=O)Nc1cc(S(C)(=O)=O)cc(S(C)(=O)=O)n1 | -21.5 | -22.5 | >99
CC(=O)N=c1cc(S(C)(=O)=O)cc(S(C)(=O)=O)[nH]1: CC(=O)Nc1cc(S(C)(=O)=O)cc(S(C)(=O)=O)n1 | -11.0 | -11.5 | >99
C=C(O)Nc1cc([N+](=O)[O-])cc(C(N)=O)n1: CC(=O)Nc1cc([N+](=O)[O-])cc(C(N)=O)n1 | -23.1 | -24.0 | >99
C=C(O)N=c1cc([N+](=O)[O-])cc(C(=N)O)[nH]1: CC(=O)Nc1cc([N+](=O)[O-])cc(C(N)=O)n1 | -48.0 | -49.2 | >99
CC(=O)N=c1cc([N+](=O)[O-])cc(C(=N)O)[nH]1: CC(=O)Nc1cc([N+](=O)[O-])cc(C(N)=O)n1 | -24.4 | -25.2 | >99
CC(O)=Nc1cc([N+](=O)[O-])cc(C(N)=O)n1: CC(=O)Nc1cc([N+](=O)[O-])cc(C(N)=O)n1 | -8.2 | -9.0 | >99
C=C(O)Oc1cc(C(=C)O)nc(C(=C)O)c1: CC(=O)Oc1cc(C(C)=O)nc(C(C)=O)c1 | -43.0 | -45.0 | >99
C=C(O)c1cc(OC(C)=O)cc(C(=C)O)n1: CC(=O)Oc1cc(C(C)=O)nc(C(C)=O)c1 | -18.6 | -20.0 | >99
C=C(O)Oc1cc(C(=C)O)nc(C(C)=O)c1: CC(=O)Oc1cc(C(C)=O)nc(C(C)=O)c1 | -32.9 | -34.3 | >99
C=C(O)Oc1cc(C(C)=O)nc(C(C)=O)c1: CC(=O)Oc1cc(C(C)=O)nc(C(C)=O)c1 | -24.4 | -25.1 | >99
C=C(O)Oc1cc(C(C)=O)nc(C(F)(F)F)c1: CC(=O)Oc1cc(C(C)=O)nc(C(F)(F)F)c1 | -24.7 | -25.2 | >99
C=C(O)Oc1cc(C(=C)O)nc(C(F)(F)F)c1: CC(=O)Oc1cc(C(C)=O)nc(C(F)(F)F)c1 | -33.6 | -34.8 | >99
C=C(O)c1cc(OC(C)=O)cc(C(F)(F)F)n1: CC(=O)Oc1cc(C(C)=O)nc(C(F)(F)F)c1 | -8.5 | -9.3 | >99
C=C(O)Oc1cc(C(C)C)cc(C=O)n1: CC(=O)Oc1cc(C(C)C)cc(C=O)n1 | -21.5 | -22.6 | >99